Computed reaction energies (isolated molecules, 298.15 K, ±2 kJ/mol):

reaction: type | heat of reaction (kJ/mol)
- C#CCC(C)C(C)=O + hydrogen cyanide (C#N) ⇌ C#CCC(C)C(C)(O)C#N: addition of hydrogen cyanide to the carbonyl group | -42
- C#CCC(C)C(C)=O + hydrogen ([H][H]) ⇌ C=CCC(C)C(C)=O: hydrogenation of the C#C bond to C=C | -167
- C#CCC(C)C(C)=O + water (O) ⇌ C#CCC(C)C(C)(O)O: hydration of the carbonyl group | -26
- C#CCC(C)C(C)=O + hydrogen ([H][H]) ⇌ C#CCC(C)C(C)O: hydrogenation of the C=O bond | -59